**Proton affinities of CCn1ccc(S)n1 (calculated, gas phase, 298.15 K, from a machine-learned potential, ±1.9 kJ/mol)**

ion formed,atom,proton affinity (kJ/mol)
CCn1ccc(S)[nH+]1,N,916.4
CCn1ccc([SH2+])n1,S,805.4